Effects of one substituent, computed (gas phase, 298.15 K, ±0.03 eV)

Bond dissociation enthalpy

| substituent | molecule | product | bond dissociation enthalpy (eV) |
| --- | --- | --- | --- |
| methylsulfonyl | CS(=O)(=O)CCCCC[N+](=O)[O-] | CS(=O)(=O)CC[CH]CC[N+](=O)[O-] + [H] | 4.283 |
| cyclopropyl | O=[N+]([O-])CCCCCC1CC1 | O=[N+]([O-])CC[CH]CCC1CC1 + [H] | 4.301 |
| dimethylamino | CN(C)CCCCC[N+](=O)[O-] | CN(C)CC[CH]CC[N+](=O)[O-] + [H] | 4.309 |
| mercapto | O=[N+]([O-])CCCCCS | O=[N+]([O-])CC[CH]CCS + [H] | 4.309 |
| cyano | N#CCCCCC[N+](=O)[O-] | N#CCC[CH]CC[N+](=O)[O-] + [H] | 4.325 |

Hydrolysis of the C(=O)-O bond with O

| substituent | molecule | product | reaction enthalpy (eV) |
| --- | --- | --- | --- |
| vinyl | C=Cc1cccc(C(=O)OCN(C)C)c1 | C=Cc1cccc(C(=O)O)c1 + CN(C)CO | 0.193 |
| methylthio | CSc1cccc(C(=O)OCN(C)C)c1 | CN(C)CO + CSc1cccc(C(=O)O)c1 | 0.205 |
| cyano | CN(C)COC(=O)c1cccc(C#N)c1 | CN(C)CO + N#Cc1cccc(C(=O)O)c1 | 0.217 |
| bromo | CN(C)COC(=O)c1cccc(Br)c1 | CN(C)CO + O=C(O)c1cccc(Br)c1 | 0.218 |
| nitro | CN(C)COC(=O)c1cccc([N+](=O)[O-])c1 | CN(C)CO + O=C(O)c1cccc([N+](=O)[O-])c1 | 0.233 |